# Enthalpies of isomers (computed, gas phase, 298.15 K)

## C10H12N2O (±1 kJ/mol)

isomer                            ΔH relative to the lowest isomer listed (kJ/mol)
Cc1ccc([C@@H]2N[C@H]2C(N)=O)cc1   0
Cc1ccc([C@@H]2N[C@@H]2C(N)=O)cc1  6

## C12H22N2S (±1 kJ/mol)

isomer                                     ΔH relative to the lowest isomer listed (kJ/mol)
C1CN[C@@H]2CC[C@@H]3CNCC[C@@H]3S[C@@H]2C1  0
C1CN[C@@H]2CC[C@H]3CNCC[C@@H]3S[C@@H]2C1   8
C1CN[C@@H]2CC[C@@H]3CNCC[C@H]3S[C@@H]2C1   23
C1CN[C@@H]2CC[C@H]3CNCC[C@@H]3S[C@H]2C1    23

## C10H18O (±2 kJ/mol)

isomer                          ΔH relative to the lowest isomer listed (kJ/mol)
CC[C@@H]1CCC(=O)[C@H](CC)C1     0
CC/C=C/[C@@H](C=O)C(C)(C)C      96
OC[C@@H]1CCCC[C@H]1C1CC1        104
C=C[C@@H]1C[C@@H](C(C)(C)C)CO1  111

## C9H7N3O4 (±3 kJ/mol)

isomer                                       ΔH relative to the lowest isomer listed (kJ/mol)
CC(=O)Oc1nc2ccc([N+](=O)[O-])cc2[nH]1        0
COC(=O)c1nc2ccc([N+](=O)[O-])cc2[nH]1        18
N#C[C@@H](Nc1ccc([N+](=O)[O-])cc1)C(=O)O     77
O=[N+]([O-])/C=C/C=N/c1ccc([N+](=O)[O-])cc1  431
O=[N+]([O-])/N=C/C=C/c1ccc([N+](=O)[O-])cc1  463

## C9H19N3O (±1 kJ/mol)

isomer                                  ΔH relative to the lowest isomer listed (kJ/mol)
CN[C@@H]1CC[C@](C)(N)[C@H](C(N)=O)C1    0
CN[C@@H]1CC[C@](C)(N)[C@@H](C(N)=O)C1   0
CN[C@@H]1CC[C@@](C)(N)[C@H](C(N)=O)C1   1
CN[C@@H]1CC[C@@](C)(N)[C@@H](C(N)=O)C1  2

## C12H10N2O2 (±3 kJ/mol)

isomer                                  ΔH relative to the lowest isomer listed (kJ/mol)
CC(=O)c1ccc2ccc(C(N)=O)cc2n1            0
COC(=O)C[C@@H](C#N)c1ccc(C#N)cc1        116
C#C[C@@H]1C(=O)NC(=O)[C@H]1c1ccc(N)cc1  162
COCc1cc(-c2ccc(C#N)cc2)on1              293
Nc1ccc(-c2ccc([N+](=O)[O-])cc2)cc1      313
C=Cc1ccc(C(=O)c2nc3c(o2)CC3)[nH]1       372

## C7H12O2S (±0.8 kJ/mol)

isomer                       ΔH relative to the lowest isomer listed (kJ/mol)
CC(=O)O[C@@H]1CC[C@@H](S)C1  0
CC(=O)O[C@@H]1CC[C@H](S)C1   1

## C7H12FNO2S (±2 kJ/mol)

isomer                               ΔH relative to the lowest isomer listed (kJ/mol)
C[C@@H]1C[C@@H](C(N)=O)S[C@H](CF)O1  0
C=C[C@@H](CF)N/C=C\S(C)(=O)=O        186
CS[C@@]1(/C=N/O)COC[C@@H](F)C1       230